# Computed electron affinities of radicals (gas phase, 298.15 K, from a machine-learned potential, ±0.5 kcal/mol)

| radical | anion | electron affinity (kcal/mol) |
| --- | --- | --- |
| CCCOC(=O)[N]CCO | CCCOC(=O)[N-]CCO | 68.7 |
| CCCOC(=O)NCC[O] | CCCOC(=O)NCC[O-] | 56.2 |
| CC(C)c1cccc(CC[NH])c1 | CC(C)c1cccc(CC[NH-])c1 | 22.2 |